Computed effects of one substituent (isolated molecules, 298.15 K, machine-learned potential, ±0.6 kcal/mol)

**Bond dissociation enthalpy**

substituent	molecule	product	bond dissociation enthalpy (kcal/mol)
H	C=CC(C)CN	C=CC(C)[CH]N + [H]	91.7
2-oxopropyl	C=CC(CN)CCC(C)=O	C=CC([CH]N)CCC(C)=O + [H]	91.9
4-nitrophenyl	C=CC(CN)Cc1ccc([N+](=O)[O-])cc1	C=CC([CH]N)Cc1ccc([N+](=O)[O-])cc1 + [H]	92.5
carbamoyl	C=CC(CN)CC(N)=O	C=CC([CH]N)CC(N)=O + [H]	93.1
allyl	C=CCCC(C=C)CN	C=CCCC([CH]N)C=C + [H]	93.3

**Hydrogenation of the C=C bond with [H][H]**

substituent	molecule	product	reaction enthalpy (kcal/mol)
ethynyl	C#CC1CCC=C1CO	C#CC1CCCC1CO	-27.5
fluoro	OCC1=CCCC1F	OCC1CCCC1F	-26.8
fluoromethyl	OCC1=CCCC1CF	OCC1CCCC1CF	-26.1
methyl	CC1CCC=C1CO	CC1CCCC1CO	-25.2
carboxymethyl	O=C(O)CC1CCC=C1CO	O=C(O)CC1CCCC1CO	-25.1

**Proton affinity**

substituent	molecule	product	proton affinity (kcal/mol)
hydroxymethyl	NC(=O)C(CO)NC(=O)c1ccccc1	NC(=O)C(CO)NC(=[OH+])c1ccccc1	215.6
tert-butyl	CC(C)(C)C(NC(=O)c1ccccc1)C(N)=O	CC(C)(C)C(NC(=[OH+])c1ccccc1)C(N)=O	221.8
methylthio	CSC(NC(=O)c1ccccc1)C(N)=O	CSC(NC(=[OH+])c1ccccc1)C(N)=O	223.0
cyclopropyl	NC(=O)C(NC(=O)c1ccccc1)C1CC1	NC(=O)C(NC(=[OH+])c1ccccc1)C1CC1	223.4
isopropyl	CC(C)C(NC(=O)c1ccccc1)C(N)=O	CC(C)C(NC(=[OH+])c1ccccc1)C(N)=O	226.5